## Computed bond dissociation enthalpies (gas phase, 298.15 K, ±1.9 kJ/mol)

### CC(=O)CN1CCN=N1

{"bond": "C-N", "radicals_formed": "[CH2]C(C)=O + C1CN=N[N]1", "bond_dissociation_enthalpy_kj_per_mol": 300}
{"bond": "C-C", "radicals_formed": "acetyl radical, C[C]=O + [CH2]N1CCN=N1", "bond_dissociation_enthalpy_kj_per_mol": 314}
{"bond": "C-H", "radicals_formed": "CC(=O)[CH]N1CCN=N1 + hydrogen atom, [H]", "bond_dissociation_enthalpy_kj_per_mol": 331}
{"bond": "C-H", "radicals_formed": "CC(=O)CN1C[CH]N=N1 + hydrogen atom, [H]", "bond_dissociation_enthalpy_kj_per_mol": 344}
{"bond": "C-C", "radicals_formed": "methyl radical, [CH3] + O=[C]CN1CCN=N1", "bond_dissociation_enthalpy_kj_per_mol": 352}
{"bond": "C-H", "radicals_formed": "CC(=O)CN1[CH]CN=N1 + hydrogen atom, [H]", "bond_dissociation_enthalpy_kj_per_mol": 376}
{"bond": "C-H", "radicals_formed": "[CH2]C(=O)CN1CCN=N1 + hydrogen atom, [H]", "bond_dissociation_enthalpy_kj_per_mol": 402}

### CC(=O)Cc1cncs1

{"bond": "C-C", "radicals_formed": "acetyl radical, C[C]=O + [CH2]c1cncs1", "bond_dissociation_enthalpy_kj_per_mol": 288}
{"bond": "C-H", "radicals_formed": "CC(=O)[CH]c1cncs1 + hydrogen atom, [H]", "bond_dissociation_enthalpy_kj_per_mol": 330}
{"bond": "C-C", "radicals_formed": "methyl radical, [CH3] + O=[C]Cc1cncs1", "bond_dissociation_enthalpy_kj_per_mol": 356}
{"bond": "C-H", "radicals_formed": "[CH2]C(=O)Cc1cncs1 + hydrogen atom, [H]", "bond_dissociation_enthalpy_kj_per_mol": 402}
{"bond": "C-C", "radicals_formed": "[CH2]C(C)=O + [c]1cncs1", "bond_dissociation_enthalpy_kj_per_mol": 428}
{"bond": "C-H", "radicals_formed": "CC(=O)Cc1cn[c]s1 + hydrogen atom, [H]", "bond_dissociation_enthalpy_kj_per_mol": 466}
{"bond": "C-H", "radicals_formed": "CC(=O)Cc1[c]ncs1 + hydrogen atom, [H]", "bond_dissociation_enthalpy_kj_per_mol": 478}

### C=CCCCCF

{"bond": "C-C", "radicals_formed": "allyl radical, [CH2]C=C + [CH2]CCF", "bond_dissociation_enthalpy_kj_per_mol": 312}
{"bond": "C-H", "radicals_formed": "C=C[CH]CCCF + hydrogen atom, [H]", "bond_dissociation_enthalpy_kj_per_mol": 357}
{"bond": "C-C", "radicals_formed": "[CH2]CC=C + [CH2]CF", "bond_dissociation_enthalpy_kj_per_mol": 378}
{"bond": "C-C", "radicals_formed": "[CH2]CCC=C + [CH2]F", "bond_dissociation_enthalpy_kj_per_mol": 385}
{"bond": "C-H", "radicals_formed": "C=CCCC[CH]F + hydrogen atom, [H]", "bond_dissociation_enthalpy_kj_per_mol": 415}
{"bond": "C-H", "radicals_formed": "C=CC[CH]CCF + hydrogen atom, [H]", "bond_dissociation_enthalpy_kj_per_mol": 416}
{"bond": "C-H", "radicals_formed": "C=CCC[CH]CF + hydrogen atom, [H]", "bond_dissociation_enthalpy_kj_per_mol": 417}
{"bond": "C-C", "radicals_formed": "vinyl radical, [CH]=C + [CH2]CCCF", "bond_dissociation_enthalpy_kj_per_mol": 419}
{"bond": "C-H", "radicals_formed": "C=[C]CCCCF + hydrogen atom, [H]", "bond_dissociation_enthalpy_kj_per_mol": 450}
{"bond": "C-H", "radicals_formed": "[CH]=CCCCCF + hydrogen atom, [H]", "bond_dissociation_enthalpy_kj_per_mol": 465}
{"bond": "C-F", "radicals_formed": "[CH2]CCCC=C + fluorine atom, [F]", "bond_dissociation_enthalpy_kj_per_mol": 474}

### CC(CN)P(C)C

{"bond": "C-P", "radicals_formed": "C[CH]CN + C[P]C", "bond_dissociation_enthalpy_kj_per_mol": 295}
{"bond": "C-P", "radicals_formed": "C[P]C(C)CN + methyl radical, [CH3]", "bond_dissociation_enthalpy_kj_per_mol": 309}
{"bond": "C-C", "radicals_formed": "C[CH]P(C)C + [CH2]N", "bond_dissociation_enthalpy_kj_per_mol": 319}
{"bond": "C-N", "radicals_formed": "[CH2]C(C)P(C)C + amino radical, [NH2]", "bond_dissociation_enthalpy_kj_per_mol": 350}
{"bond": "C-C", "radicals_formed": "methyl radical, [CH3] + CP(C)[CH]CN", "bond_dissociation_enthalpy_kj_per_mol": 350}
{"bond": "C-H", "radicals_formed": "CC([CH]N)P(C)C + hydrogen atom, [H]", "bond_dissociation_enthalpy_kj_per_mol": 381}
{"bond": "C-H", "radicals_formed": "C[C](CN)P(C)C + hydrogen atom, [H]", "bond_dissociation_enthalpy_kj_per_mol": 393}
{"bond": "C-H", "radicals_formed": "[CH2]P(C)C(C)CN + hydrogen atom, [H]", "bond_dissociation_enthalpy_kj_per_mol": 405}
{"bond": "C-H", "radicals_formed": "[CH2]C(CN)P(C)C + hydrogen atom, [H]", "bond_dissociation_enthalpy_kj_per_mol": 416}
{"bond": "N-H", "radicals_formed": "CC(C[NH])P(C)C + hydrogen atom, [H]", "bond_dissociation_enthalpy_kj_per_mol": 418}

### Fc1cccc(Br)c1

{"bond": "C-Br", "radicals_formed": "Fc1c[c]ccc1 + bromine atom, [Br]", "bond_dissociation_enthalpy_kj_per_mol": 341}
{"bond": "C-H", "radicals_formed": "Fc1c[c]cc(Br)c1 + hydrogen atom, [H]", "bond_dissociation_enthalpy_kj_per_mol": 473}
{"bond": "C-H", "radicals_formed": "Fc1cc[c]c(Br)c1 + hydrogen atom, [H]", "bond_dissociation_enthalpy_kj_per_mol": 481}
{"bond": "C-H", "radicals_formed": "Fc1[c]ccc(Br)c1 + hydrogen atom, [H]", "bond_dissociation_enthalpy_kj_per_mol": 485}
{"bond": "C-H", "radicals_formed": "Fc1[c]c(Br)ccc1 + hydrogen atom, [H]", "bond_dissociation_enthalpy_kj_per_mol": 488}
{"bond": "C-F", "radicals_formed": "fluorine atom, [F] + Brc1c[c]ccc1", "bond_dissociation_enthalpy_kj_per_mol": 527}

### NCC(O)CC(F)(F)F

{"bond": "C-C", "radicals_formed": "[CH2]N + O[CH]CC(F)(F)F", "bond_dissociation_enthalpy_kj_per_mol": 341}
{"bond": "C-C", "radicals_formed": "NC[CH]O + [CH2]C(F)(F)F", "bond_dissociation_enthalpy_kj_per_mol": 368}
{"bond": "C-N", "radicals_formed": "amino radical, [NH2] + [CH2]C(O)CC(F)(F)F", "bond_dissociation_enthalpy_kj_per_mol": 373}
{"bond": "C-H", "radicals_formed": "NC[C](O)CC(F)(F)F + hydrogen atom, [H]", "bond_dissociation_enthalpy_kj_per_mol": 389}
{"bond": "C-H", "radicals_formed": "N[CH]C(O)CC(F)(F)F + hydrogen atom, [H]", "bond_dissociation_enthalpy_kj_per_mol": 391}
{"bond": "C-O", "radicals_formed": "NC[CH]CC(F)(F)F + hydroxyl radical, [OH]", "bond_dissociation_enthalpy_kj_per_mol": 409}
{"bond": "N-H", "radicals_formed": "[NH]CC(O)CC(F)(F)F + hydrogen atom, [H]", "bond_dissociation_enthalpy_kj_per_mol": 421}
{"bond": "C-C", "radicals_formed": "[CH2]C(O)CN + F[C](F)F", "bond_dissociation_enthalpy_kj_per_mol": 423}
{"bond": "C-H", "radicals_formed": "NCC(O)[CH]C(F)(F)F + hydrogen atom, [H]", "bond_dissociation_enthalpy_kj_per_mol": 428}
{"bond": "O-H", "radicals_formed": "NCC([O])CC(F)(F)F + hydrogen atom, [H]", "bond_dissociation_enthalpy_kj_per_mol": 453}
{"bond": "C-F", "radicals_formed": "NCC(O)C[C](F)F + fluorine atom, [F]", "bond_dissociation_enthalpy_kj_per_mol": 532}

### O=C(NCCl)OCF

{"bond": "C-Cl", "radicals_formed": "[CH2]NC(=O)OCF + chlorine atom, [Cl]", "bond_dissociation_enthalpy_kj_per_mol": 330}
{"bond": "C-O", "radicals_formed": "[O]C(=O)NCCl + [CH2]F", "bond_dissociation_enthalpy_kj_per_mol": 401}
{"bond": "C-H", "radicals_formed": "O=C(N[CH]Cl)OCF + hydrogen atom, [H]", "bond_dissociation_enthalpy_kj_per_mol": 401}
{"bond": "C-O", "radicals_formed": "O=[C]NCCl + [O]CF", "bond_dissociation_enthalpy_kj_per_mol": 402}
{"bond": "C-N", "radicals_formed": "[NH]C(=O)OCF + [CH2]Cl", "bond_dissociation_enthalpy_kj_per_mol": 403}
{"bond": "C-N", "radicals_formed": "O=[C]OCF + [NH]CCl", "bond_dissociation_enthalpy_kj_per_mol": 428}
{"bond": "C-H", "radicals_formed": "O=C(NCCl)O[CH]F + hydrogen atom, [H]", "bond_dissociation_enthalpy_kj_per_mol": 428}
{"bond": "N-H", "radicals_formed": "O=C([N]CCl)OCF + hydrogen atom, [H]", "bond_dissociation_enthalpy_kj_per_mol": 467}
{"bond": "C-F", "radicals_formed": "[CH2]OC(=O)NCCl + fluorine atom, [F]", "bond_dissociation_enthalpy_kj_per_mol": 484}

### NCNS(=O)(=O)CS

{"bond": "C-S", "radicals_formed": "NCN[S](=O)=O + [CH2]S", "bond_dissociation_enthalpy_kj_per_mol": 283}
{"bond": "N-S", "radicals_formed": "[NH]CN + O=[S](=O)CS", "bond_dissociation_enthalpy_kj_per_mol": 320}
{"bond": "C-S", "radicals_formed": "[CH2]S(=O)(=O)NCN + sulfanyl radical, [SH]", "bond_dissociation_enthalpy_kj_per_mol": 326}
{"bond": "C-N", "radicals_formed": "amino radical, [NH2] + [CH2]NS(=O)(=O)CS", "bond_dissociation_enthalpy_kj_per_mol": 355}
{"bond": "C-N", "radicals_formed": "[CH2]N + [NH]S(=O)(=O)CS", "bond_dissociation_enthalpy_kj_per_mol": 364}
{"bond": "S-H", "radicals_formed": "NCNS(=O)(=O)C[S] + hydrogen atom, [H]", "bond_dissociation_enthalpy_kj_per_mol": 376}
{"bond": "C-H", "radicals_formed": "N[CH]NS(=O)(=O)CS + hydrogen atom, [H]", "bond_dissociation_enthalpy_kj_per_mol": 384}
{"bond": "C-H", "radicals_formed": "NCNS(=O)(=O)[CH]S + hydrogen atom, [H]", "bond_dissociation_enthalpy_kj_per_mol": 398}
{"bond": "N-H", "radicals_formed": "NC[N]S(=O)(=O)CS + hydrogen atom, [H]", "bond_dissociation_enthalpy_kj_per_mol": 430}
{"bond": "N-H", "radicals_formed": "[NH]CNS(=O)(=O)CS + hydrogen atom, [H]", "bond_dissociation_enthalpy_kj_per_mol": 431}